## Electron affinities of radicals (computed, isolated molecules, 298.15 K, from a machine-learned potential, ±1.9 kJ/mol)

{"radical": "O=C1OC(Cl)C[C]1Br", "anion": "O=C1OC(Cl)C[C-]1Br", "electron_affinity_kj_per_mol": 238}